Calculated electron affinities of radicals (gas phase, 298.15 K, machine-learned potential, ±2 kJ/mol)

| radical | anion | electron affinity (kJ/mol) |
| --- | --- | --- |
| COc1cc([O])on1 | COc1cc([O-])on1 | 263 |
| [CH2]C(=O)Oc1cc(OC)on1 | [CH2-]C(=O)Oc1cc(OC)on1 | 235 |
| [CH2]S(=O)c1cc(OC)on1 | [CH2-]S(=O)c1cc(OC)on1 | 206 |